## Computed electron affinities of radicals (gas phase, 298.15 K, ±1.9 kJ/mol)

{"radical": "[NH]c1cccc(F)n1", "anion": "[NH-]c1cccc(F)n1", "electron_affinity_kj_per_mol": 221}